Electron affinities of radicals, calculated (isolated molecules, 298.15 K, machine-learned potential, ±2 kJ/mol)

| radical | anion | electron affinity (kJ/mol) |
| --- | --- | --- |
| C#Cc1nc([NH])co1 | C#Cc1nc([NH-])co1 | 157 |
| C#Cc1nc(C[O])co1 | C#Cc1nc(C[O-])co1 | 223 |
| C#Cc1nc([O])co1 | C#Cc1nc([O-])co1 | 226 |
| [C]#Cc1nc(N)co1 | [C-]#Cc1nc(N)co1 | 323 |
| [C]#Cc1nc(OC)co1 | [C-]#Cc1nc(OC)co1 | 330 |
| [C]#Cc1nc(O)co1 | [C-]#Cc1nc(O)co1 | 343 |
| [C]#Cc1nc(SC)co1 | [C-]#Cc1nc(SC)co1 | 349 |
| [C]#Cc1nc(CO)co1 | [C-]#Cc1nc(CO)co1 | 363 |
| [C]#Cc1nc(Cl)co1 | [C-]#Cc1nc(Cl)co1 | 370 |
| [C]#Cc1nc(C=O)co1 | [C-]#Cc1nc(C=O)co1 | 382 |